Conformers of CN(C)[C@@H]1C[C@@H]2CCCN[C@@]2(N(C)C)C1 (computed, isolated molecules, atoms numbered as in the SMILES, hydrogens last, ±0.1 kcal/mol)

| conformer | shape | ΔE (kcal/mol) |
| --- | --- | --- |
| 1 | C1-N2-C4-C5 -55°; N10-C11-N12-C13 60°; C5 on C6 equatorial; N12 on C11 axial; C15 on C11 equatorial | 0.00 |
| 2 | C1-N2-C4-C5 -169°; N10-C11-N12-C13 62°; C5 on C6 equatorial; N12 on C11 axial; C15 on C11 equatorial | 2.51 |
| 3 | C1-N2-C4-C5 58°; N10-C11-N12-C13 -91°; C5 on C6 equatorial; N12 on C11 axial; C15 on C11 equatorial | 3.03 |
| 4 | C1-N2-C4-C5 -174°; N10-C11-N12-C13 -93°; C5 on C6 equatorial; N12 on C11 axial; C15 on C11 equatorial | 3.95 |
| 5 | C1-N2-C4-C5 -54°; N10-C11-N12-C13 -40°; C5 on C6 equatorial; N12 on C11 axial; C15 on C11 equatorial | 5.70 |